Deprotonation enthalpy by substituent (calculated, gas phase, 298.15 K, ±0.5 kcal/mol):

| substituent | molecule | product | deprotonation enthalpy (kcal/mol) |
| --- | --- | --- | --- |
| mercapto | CC(C)(C)c1cc(S)n[nH]1 | CC(C)(C)c1cc(S)n[n-]1 | 346.3 |
| methoxycarbonyl | COC(=O)c1cc(C(C)(C)C)[nH]n1 | COC(=O)c1cc(C(C)(C)C)[n-]n1 | 341.8 |
| bromo | CC(C)(C)c1cc(Br)n[nH]1 | CC(C)(C)c1cc(Br)n[n-]1 | 342.6 |
| acetoxy | CC(=O)Oc1cc(C(C)(C)C)[nH]n1 | CC(=O)Oc1cc(C(C)(C)C)[n-]n1 | 342.6 |
| phenyl | CC(C)(C)c1cc(-c2ccccc2)n[nH]1 | CC(C)(C)c1cc(-c2ccccc2)n[n-]1 | 345.6 |
| carboxy | CC(C)(C)c1cc(C(=O)O)n[nH]1 | CC(C)(C)c1cc(C(=O)O)n[n-]1 | 333.0 |
| amino | CC(C)(C)c1cc(N)n[nH]1 | CC(C)(C)c1cc(N)n[n-]1 | 354.1 |
| H | CC(C)(C)c1ccn[nH]1 | CC(C)(C)c1ccn[n-]1 | 352.7 |
| acetamido | CC(=O)Nc1cc(C(C)(C)C)[nH]n1 | CC(=O)Nc1cc(C(C)(C)C)[n-]n1 | 345.3 |
| cyano | CC(C)(C)c1cc(C#N)n[nH]1 | CC(C)(C)c1cc(C#N)n[n-]1 | 334.4 |
| 4-pyridyl | CC(C)(C)c1cc(-c2ccncc2)n[nH]1 | CC(C)(C)c1cc(-c2ccncc2)n[n-]1 | 340.2 |
| hydroxy | CC(C)(C)c1cc(O)n[nH]1 | CC(C)(C)c1cc(O)n[n-]1 | 351.0 |
| methylsulfonyl | CC(C)(C)c1cc(S(C)(=O)=O)n[nH]1 | CC(C)(C)c1cc(S(C)(=O)=O)n[n-]1 | 333.5 |